# Isomers (computed, gas phase, 298.15 K)

## C9H8F3N (±0.02 eV)

| isomer | enthalpy above the lowest of these (eV) |
| --- | --- |
| FC(F)(F)c1cc(C2CC2)ccn1 | 0.697 |
| FC(F)(F)c1cccc(C2CC2)n1 | 0.544 |
| Nc1cccc(/C=C/C(F)(F)F)c1 | 0.000 |

## C13H15NO (±0.011 eV)

| isomer | enthalpy above the lowest of these (eV) |
| --- | --- |
| C=C/C=C(\C(=O)CC)c1ccc(N)cc1 | 0.066 |
| C=C/C=C(/C(=O)CC)c1ccc(N)cc1 | 0.000 |